# Conformers (calculated, gas phase, atoms numbered as in the SMILES, hydrogens last, machine-learned potential, ±0.1 kcal/mol)

## CC(C)(C)S[C@H]1CCCOC1

conformer: shape, energy above the lowest (kcal/mol)
1: C1-C2-S5-C6 57°; C2-S5-C6-C7 136°; S5 on C6 equatorial, 0.00
2: C1-C2-S5-C6 -154°; C2-S5-C6-C7 168°; S5 on C6 equatorial, 1.10
3: C1-C2-S5-C6 -165°; C2-S5-C6-C7 -48°; S5 on C6 equatorial, 3.60
4: C1-C2-S5-C6 68°; C2-S5-C6-C7 102°, 6.05
5: C1-C2-S5-C6 173°; C2-S5-C6-C7 147°, 6.61

## NN[C@H](Oc1nn[nH]n1)[C@H]1[C@H](F)[C@H]1COC(F)(F)F

1: H20-N1-N2-C3 154°; N1-N2-C3-O4 61°; N2-C3-O4-C5 69°; C3-O4-C5-N6 -3°; N2-C3-C10-C11 -138°, 0.00
2: H20-N1-N2-C3 -157°; N1-N2-C3-O4 -63°; N2-C3-O4-C5 152°; C3-O4-C5-N6 -174°; N2-C3-C10-C11 -140°, 0.55
3: H20-N1-N2-C3 -35°; N1-N2-C3-O4 58°; N2-C3-O4-C5 157°; C3-O4-C5-N6 -8°; N2-C3-C10-C11 -138°, 0.84
4: H20-N1-N2-C3 -35°; N1-N2-C3-O4 56°; N2-C3-O4-C5 159°; C3-O4-C5-N6 178°; N2-C3-C10-C11 -136°, 1.36
5: H20-N1-N2-C3 -33°; N1-N2-C3-O4 54°; N2-C3-O4-C5 71°; C3-O4-C5-N6 -173°; N2-C3-C10-C11 105°, 2.33